Bond lengths and angles of COc1ccccc1N(N)CN, computed (gas phase, atoms numbered as in the SMILES, hydrogens last):

bond	length (Å)
C1-O2	1.415
O2-C3	1.363
C3:C4	1.387
C4:C5	1.396
C5:C6	1.382
C6:C7	1.395
C7:C8	1.392
C8-N9	1.413
N9-N10	1.431
N9-C11	1.462
C11-N12	1.438
C8:C3	1.413

angle	value (degrees)
C1-O2-C3	117.0
O2-C3-C4	123.7
O2-C3-C8	115.9
C4-C3-C8	120.4
C3-C4-C5	120.2
C4-C5-C6	120.1
C5-C6-C7	119.8
C6-C7-C8	121.3
C7-C8-N9	123.4
C7-C8-C3	118.3
N9-C8-C3	118.3
C8-N9-N10	114.0
C8-N9-C11	116.8
N10-N9-C11	108.9